**Calculated conformers (gas phase, atoms numbered as in the SMILES, hydrogens last, from a machine-learned potential, ±0.1 kcal/mol)**

Cc1ccc(/C=C/[C@@H]2CO2)cc1

conformer	shape	energy above the lowest (kcal/mol)
1	C4-C5-C6-C7 180°; C6-C7-C8-C9 -152°	0.00
2	C4-C5-C6-C7 173°; C6-C7-C8-C9 68°	0.73

Cc1ccc(/C=C\[C@@H]2CO2)cc1

conformer	shape	energy above the lowest (kcal/mol)
1	C4-C5-C6-C7 -43°; C6-C7-C8-C9 -166°	0.00
2	C4-C5-C6-C7 143°; C6-C7-C8-C9 -173°	0.00
3	C4-C5-C6-C7 -34°; C6-C7-C8-C9 -54°	1.02
4	C4-C5-C6-C7 29°; C6-C7-C8-C9 102°	2.58

CNc1cccc(/N=C/[C@@H]2[C@@H]3CCCC[C@@H]3C[C@@H]3CCCC[C@@H]32)c1

conformer	shape	energy above the lowest (kcal/mol)
1	C1-N2-C3-C4 163°; C6-C7-N8-C9 45°; N8-C9-C10-C11 144°	0.00
2	C1-N2-C3-C4 165°; C6-C7-N8-C9 135°; N8-C9-C10-C11 -14°	0.19
3	C1-N2-C3-C4 163°; C6-C7-N8-C9 132°; N8-C9-C10-C11 145°	0.35
4	C1-N2-C3-C4 -18°; C6-C7-N8-C9 134°; N8-C9-C10-C11 -14°	0.39

CNc1cccc(/N=C\C2[C@@H]3CCCC[C@H]3C[C@@H]3CCCC[C@@H]23)c1

conformer	shape	energy above the lowest (kcal/mol)
1	C1-N2-C3-C4 164°; C6-C7-N8-C9 95°; N8-C9-C10-C11 116°	0.00
2	C1-N2-C3-C4 -165°; C6-C7-N8-C9 87°; N8-C9-C10-C11 110°	0.10
3	C1-N2-C3-C4 -17°; C6-C7-N8-C9 -101°; N8-C9-C10-C11 -123°	0.14
4	C1-N2-C3-C4 -19°; C6-C7-N8-C9 87°; N8-C9-C10-C11 -123°	0.30
5	C1-N2-C3-C4 19°; C6-C7-N8-C9 -102°; N8-C9-C10-C11 113°	0.35

C[Si](C)(C)/C=C/C(=O)CS(C)(=O)=O

conformer	shape	energy above the lowest (kcal/mol)
1	C1-Si2-C5-C6 118°; C5-C6-C7-O8 169°; C6-C7-C9-S10 93°; C7-C9-S10-C11 63°	0.00
2	C1-Si2-C5-C6 121°; C5-C6-C7-O8 -6°; C6-C7-C9-S10 85°; C7-C9-S10-C11 65°	0.50

C[Si](C)(C)/C=C\C(=O)CS(C)(=O)=O

conformer	shape	energy above the lowest (kcal/mol)
1	C1-Si2-C5-C6 176°; C5-C6-C7-O8 8°; C6-C7-C9-S10 -87°; C7-C9-S10-C11 -65°	0.00
2	C1-Si2-C5-C6 180°; C5-C6-C7-O8 -2°; C6-C7-C9-S10 85°; C7-C9-S10-C11 63°	0.01